## Bond dissociation enthalpies, computed (isolated molecules, 298.15 K, from a machine-learned potential, ±2 kJ/mol)

### CS(=O)(=O)CNCC(F)(F)F

| bond | radicals formed | bond dissociation enthalpy (kJ/mol) |
| --- | --- | --- |
| C-S | methyl radical ([CH3]) + O=[S](=O)CNCC(F)(F)F | 284.5 |
| C-S | C[S](=O)=O + [CH2]NCC(F)(F)F | 270.4 |
| C-N | [CH2]S(C)(=O)=O + [NH]CC(F)(F)F | 362.8 |
| C-N | CS(=O)(=O)C[NH] + [CH2]C(F)(F)F | 355.8 |
| C-C | [CH2]NCS(C)(=O)=O + F[C](F)F | 381.4 |
| C-F | CS(=O)(=O)CNC[C](F)F + fluorine atom ([F]) | 532.7 |
| C-H | [CH2]S(=O)(=O)CNCC(F)(F)F + hydrogen atom ([H]) | 438.3 |
| C-H | CS(=O)(=O)[CH]NCC(F)(F)F + hydrogen atom ([H]) | 375.8 |
| N-H | CS(=O)(=O)C[N]CC(F)(F)F + hydrogen atom ([H]) | 402.9 |
| C-H | CS(=O)(=O)CN[CH]C(F)(F)F + hydrogen atom ([H]) | 385.8 |

### CS(=O)(=O)CNCC(N)=O

| bond | radicals formed | bond dissociation enthalpy (kJ/mol) |
| --- | --- | --- |
| C-S | methyl radical ([CH3]) + NC(=O)CNC[S](=O)=O | 288.7 |
| C-S | C[S](=O)=O + [CH2]NCC(N)=O | 279.6 |
| C-N | [CH2]S(C)(=O)=O + [NH]CC(N)=O | 363.1 |
| C-N | CS(=O)(=O)C[NH] + [CH2]C(N)=O | 349.4 |
| C-C | [CH2]NCS(C)(=O)=O + N[C]=O | 343.3 |
| C-N | CS(=O)(=O)CNC[C]=O + amino radical ([NH2]) | 423.8 |
| C-H | [CH2]S(=O)(=O)CNCC(N)=O + hydrogen atom ([H]) | 436.9 |
| C-H | CS(=O)(=O)[CH]NCC(N)=O + hydrogen atom ([H]) | 378.9 |
| N-H | CS(=O)(=O)C[N]CC(N)=O + hydrogen atom ([H]) | 407.8 |
| C-H | CS(=O)(=O)CN[CH]C(N)=O + hydrogen atom ([H]) | 352.6 |
| N-H | CS(=O)(=O)CNCC([NH])=O + hydrogen atom ([H]) | 469.4 |

### CS(=O)(=O)CNCC1CC1

| bond | radicals formed | bond dissociation enthalpy (kJ/mol) |
| --- | --- | --- |
| C-S | methyl radical ([CH3]) + O=[S](=O)CNCC1CC1 | 272.2 |
| C-S | C[S](=O)=O + [CH2]NCC1CC1 | 271.0 |
| C-N | [CH2]S(C)(=O)=O + [NH]CC1CC1 | 361.1 |
| C-N | CS(=O)(=O)C[NH] + [CH2]C1CC1 | 342.1 |
| C-C | [CH2]NCS(C)(=O)=O + [CH]1CC1 | 381.4 |
| C-H | [CH2]S(=O)(=O)CNCC1CC1 + hydrogen atom ([H]) | 436.3 |
| C-H | CS(=O)(=O)[CH]NCC1CC1 + hydrogen atom ([H]) | 368.7 |
| N-H | CS(=O)(=O)C[N]CC1CC1 + hydrogen atom ([H]) | 399.6 |
| C-H | CS(=O)(=O)CN[CH]C1CC1 + hydrogen atom ([H]) | 378.4 |
| C-H | CS(=O)(=O)CNC[C]1CC1 + hydrogen atom ([H]) | 445.5 |
| C-H | CS(=O)(=O)CNCC1[CH]C1 + hydrogen atom ([H]) | 454.5 |

### CS(=O)(=O)CNCC=O

| bond | radicals formed | bond dissociation enthalpy (kJ/mol) |
| --- | --- | --- |
| C-S | methyl radical ([CH3]) + O=CCNC[S](=O)=O | 286.0 |
| C-S | C[S](=O)=O + [CH2]NCC=O | 276.1 |
| C-N | [CH2]S(C)(=O)=O + [NH]CC=O | 366.8 |
| C-N | CS(=O)(=O)C[NH] + [CH2]C=O | 328.0 |
| C-C | [CH2]NCS(C)(=O)=O + formyl radical ([CH]=O) | 321.5 |
| C-H | [CH2]S(=O)(=O)CNCC=O + hydrogen atom ([H]) | 437.3 |
| C-H | CS(=O)(=O)[CH]NCC=O + hydrogen atom ([H]) | 379.8 |
| N-H | CS(=O)(=O)C[N]CC=O + hydrogen atom ([H]) | 414.0 |
| C-H | CS(=O)(=O)CN[CH]C=O + hydrogen atom ([H]) | 324.1 |
| C-H | CS(=O)(=O)CNC[C]=O + hydrogen atom ([H]) | 378.7 |